Bonds broken and formed, computed (gas phase, 298.15 K, bond dissociation enthalpies in kcal/mol, ±0.5 kcal/mol)

CCC(N)CSC + CCl → C + CSCC(N)C(C)Cl; broken H-C in CCC(N)CSC 99.6, C-Cl in CCl 83.6; formed H-C in C 104.7, C-Cl in CSCC(N)C(C)Cl 85.4; ΔH 183.2 - 190.1 = -6.9 kcal/mol